**Calculated conformers (gas phase, atoms numbered as in the SMILES, hydrogens last, machine-learned potential, ±0.4 kJ/mol)**

**COCC(=N)CS**

| conformer | shape | ΔE (kJ/mol) |
| --- | --- | --- |
| 1 | C1-O2-C3-C4 180°; O2-C3-C4-N5 4°; C3-C4-C6-S7 77°; C4-C6-S7-H16 60°; hydrogen bond N5-H···O2 2.17 Å | 0.00 |
| 2 | C1-O2-C3-C4 82°; O2-C3-C4-N5 13°; C3-C4-C6-S7 80°; C4-C6-S7-H16 61°; hydrogen bond N5-H···O2 2.27 Å | 0.16 |
| 3 | C1-O2-C3-C4 -83°; O2-C3-C4-N5 -9°; C3-C4-C6-S7 73°; C4-C6-S7-H16 61°; hydrogen bond N5-H···O2 2.25 Å | 3.13 |
| 4 | C1-O2-C3-C4 -179°; O2-C3-C4-N5 -143°; C3-C4-C6-S7 174°; C4-C6-S7-H16 -71° | 4.64 |
| 5 | C1-O2-C3-C4 -70°; O2-C3-C4-N5 131°; C3-C4-C6-S7 177°; C4-C6-S7-H16 -74° | 5.19 |

**CC[C@@]1(/C=N/O)CNC[C@@H](C(=O)OC)C[C@@H]1N**

| conformer | shape | ΔE (kJ/mol) |
| --- | --- | --- |
| 1 | C1-C2-C3-C4 -53°; C2-C3-C4-N5 139°; C4-N5-O6-H24 178°; C9-C10-C11-O12 144°; C10-C11-O13-C14 -176° | 0.00 |
| 2 | C1-C2-C3-C4 -176°; C2-C3-C4-N5 -2°; C4-N5-O6-H24 180°; C9-C10-C11-O12 144°; C10-C11-O13-C14 -178° | 1.75 |
| 3 | C1-C2-C3-C4 -65°; C2-C3-C4-N5 129°; C4-N5-O6-H24 177°; C9-C10-C11-O12 50°; C10-C11-O13-C14 -178° | 3.00 |
| 4 | C1-C2-C3-C4 -69°; C2-C3-C4-N5 124°; C4-N5-O6-H24 179°; C9-C10-C11-O12 101°; C10-C11-O13-C14 177° | 3.64 |
| 5 | C1-C2-C3-C4 -68°; C2-C3-C4-N5 112°; C4-N5-O6-H24 -179°; C9-C10-C11-O12 -136°; C10-C11-O13-C14 176° | 5.39 |